Geometry and vibrations of COCC[C@@H](Br)c1ccc(C#N)cc1, C11H12BrNO (calculated, gas phase, Å, at the energy minimum):

Vibrational wavenumbers, cm⁻¹: 28, 37, 61, 85, 104, 127, 137, 157, 205, 228, 272, 281, 309, 375, 406, 460, 495, 535, 553, 566, 643, 675, 727, 761, 818, 854, 856, 868, 926, 976, 991, 1039, 1040, 1087, 1098, 1130, 1169, 1186, 1192, 1198, 1215, 1222, 1240, 1253, 1284, 1318, 1335, 1368, 1385, 1423, 1447, 1480, 1482, 1501, 1512, 1529, 1547, 1613, 1659, 2280, 2985, 2998, 3023, 3056, 3060, 3113, 3142, 3146, 3190, 3190, 3211, 3211
Zero-point energy: 544.7 kJ/mol
Entropy at 298.15 K (vibrations below 60 cm^-1 counted as 60): 507.6 J/(mol K)
Rotational constants (GHz): 0.599, 0.326, 0.231

26
C11H12BrNO
H 3.22 2.07 1.29
H -0.08 1.51 -2.99
C -1.88 0.61 -2.24
C 0.33 -0.00 -1.52
C 2.22 1.86 1.67
H -0.47 -1.67 2.05
H 0.65 0.30 3.07
Br 0.46 -3.64 0.01
C -1.59 -1.11 -0.58
H 1.24 -1.96 2.32
N -3.44 2.07 -3.70
H -2.01 -1.85 0.08
C 0.72 -1.71 0.26
H 1.49 2.45 1.11
C -0.50 0.78 -2.31
H 1.41 0.13 -1.56
H 1.75 -1.54 -0.03
H -3.50 -0.46 -1.32
C -0.20 -0.94 -0.64
C 0.53 -1.38 1.74
O 1.99 0.48 1.50
C 0.72 0.10 1.99
C -2.74 1.42 -3.05
C -2.42 -0.34 -1.37
H -0.06 0.68 1.49
H 2.16 2.14 2.72